**Computed isomers (isolated molecules, 298.15 K)**

C10H18N2O3 (±0.2 kcal/mol):

| isomer | ΔH relative to the lowest isomer listed (kcal/mol) |
| --- | --- |
| COC(=O)N1[C@@H](OC)N[C@@H]2CCCC[C@@H]21 | 0.0 |
| COC(=O)N1[C@@H](OC)N[C@@H]2CCCC[C@H]21 | 0.0 |
| COC(=O)N1[C@@H](OC)N[C@H]2CCCC[C@@H]21 | 3.5 |
| COC(=O)N1[C@@H](OC)N[C@H]2CCCC[C@H]21 | 0.1 |

C14H17ClF3N3O3 (±0.3 kcal/mol):

| isomer | ΔH relative to the lowest isomer listed (kcal/mol) |
| --- | --- |
| CC(C)[C@@H]1CC[C@@H](OC(=O)c2nccnn2)C[C@]1(Cl)OC(F)(F)F | 0.0 |
| CC(C)[C@@H]1CC[C@@H](OC(=O)c2nccnn2)C[C@@]1(Cl)OC(F)(F)F | 0.9 |
| CC(C)[C@@H]1CC[C@H](OC(=O)c2nccnn2)C[C@]1(Cl)OC(F)(F)F | 3.5 |
| CC(C)[C@@H]1CC[C@H](OC(=O)c2nccnn2)C[C@@]1(Cl)OC(F)(F)F | 5.2 |

C13H19N3OS2 (±0.3 kcal/mol):

| isomer | ΔH relative to the lowest isomer listed (kcal/mol) |
| --- | --- |
| N[C@@H]1CCCSC[C@@H](Sc2ccncc2)[C@H]1/C=N/O | 0.9 |
| N[C@@H]1CCCSC[C@@H](Sc2ccncc2)[C@@H]1/C=N/O | 0.2 |
| N[C@@H]1CCCSC[C@H](Sc2ccncc2)[C@@H]1/C=N\O | 0.8 |
| N[C@@H]1CCCSC[C@@H](Sc2ccncc2)[C@H]1/C=N\O | 0.0 |

C17H17N3O2 (±0.9 kcal/mol):

| isomer | ΔH relative to the lowest isomer listed (kcal/mol) |
| --- | --- |
| O=C(N[C@@H]1CO[C@@H]2Nc3ccncc3C[C@H]12)c1ccccc1 | 0.0 |
| OCCc1ccnc(OCCc2ccc3cnncc3c2)c1 | 36.3 |
| C=Cc1ccc(/C=C/c2cnccn2)c(OCC)c1C(N)=O | 34.2 |
| CC(=O)[C@@H]1CCCc2nncc(C(=O)Nc3ccccc3)c21 | 17.1 |
| Cc1ncc([C@@H](/C=C/c2ccno2)CCc2ccccn2)o1 | 59.0 |
| CCOc1ccnc(C[C@@H](O)c2nncc3ccccc23)c1 | 33.1 |
| COCCc1cc2ccccc2cc1COc1cncnn1 | 51.1 |

C8H9N3O3 (±0.2 kcal/mol):

| isomer | ΔH relative to the lowest isomer listed (kcal/mol) |
| --- | --- |
| NC/C(=N\O)c1ccc([N+](=O)[O-])cc1 | 0.0 |
| NC/C(=N/O)c1ccc([N+](=O)[O-])cc1 | 1.5 |

C11H12N2OS (±0.7 kcal/mol):

| isomer | ΔH relative to the lowest isomer listed (kcal/mol) |
| --- | --- |
| CSCNC(=O)Cc1ccc(C#N)cc1 | 0.0 |
| Cc1ccc(-c2cc([S@@](C)=O)[nH]n2)cc1 | 30.0 |